# Computed reaction thermochemistry (gas phase, 298.15 K, from a machine-learned potential, ±0.7 kcal/mol)

{"reaction": "C=Cc1cc(N)no1 + Cl (hydrogen chloride) ⇌ Nc1cc(CCCl)on1", "heat_of_reaction_kcal_per_mol": -12.4, "delta_g_kcal_per_mol": -2.0}
{"reaction": "C=Cc1cc(N)no1 + O (water) ⇌ CC(O)c1cc(N)no1", "heat_of_reaction_kcal_per_mol": -8.7, "delta_g_kcal_per_mol": 2.3}
{"reaction": "C=Cc1cc(N)no1 + Br (hydrogen bromide) ⇌ Nc1cc(CCBr)on1", "heat_of_reaction_kcal_per_mol": -14.6, "delta_g_kcal_per_mol": -4.0}
{"reaction": "C=Cc1cc(N)no1 + Br (hydrogen bromide) ⇌ CC(Br)c1cc(N)no1", "heat_of_reaction_kcal_per_mol": -14.5, "delta_g_kcal_per_mol": -4.0}
{"reaction": "CN(C)c1cocc1[N+](=O)[O-] + 3 [H][H] (hydrogen) ⇌ CN(C)c1cocc1N + 2 O (water)", "heat_of_reaction_kcal_per_mol": -111.0, "delta_g_kcal_per_mol": -107.9}
{"reaction": "CN(C)c1cocc1[N+](=O)[O-] + O[N+](=O)[O-] (nitric acid) ⇌ CN(C)c1c([N+](=O)[O-])coc1[N+](=O)[O-] + O (water)", "heat_of_reaction_kcal_per_mol": -20.9, "delta_g_kcal_per_mol": -20.0}
{"reaction": "CN(C)c1cocc1[N+](=O)[O-] + ClCl (chlorine) ⇌ CN(CCl)c1cocc1[N+](=O)[O-] + Cl (hydrogen chloride)", "heat_of_reaction_kcal_per_mol": -33.0, "delta_g_kcal_per_mol": -32.4}
{"reaction": "CN(C)c1cocc1[N+](=O)[O-] + O[N+](=O)[O-] (nitric acid) ⇌ CN(C)c1coc([N+](=O)[O-])c1[N+](=O)[O-] + O (water)", "heat_of_reaction_kcal_per_mol": -17.2, "delta_g_kcal_per_mol": -16.6}
{"reaction": "COc1ccc(C(CS)CC=O)cc1 + O[N+](=O)[O-] (nitric acid) ⇌ COc1ccc(C(CS)CC=O)c([N+](=O)[O-])c1 + O (water)", "heat_of_reaction_kcal_per_mol": -28.0, "delta_g_kcal_per_mol": -26.1}
{"reaction": "COc1ccc(C(CS)CC=O)cc1 + O[N+](=O)[O-] (nitric acid) ⇌ COc1ccc(C(CS)CC=O)cc1[N+](=O)[O-] + O (water)", "heat_of_reaction_kcal_per_mol": -24.4, "delta_g_kcal_per_mol": -22.9}
{"reaction": "COc1ccc(C(CS)CC=O)cc1 + OO (hydrogen peroxide) ⇌ COc1ccc(C(CS)CC(=O)O)cc1 + O (water)", "heat_of_reaction_kcal_per_mol": -88.9, "delta_g_kcal_per_mol": -87.5}
{"reaction": "COc1ccc(C(CS)CC=O)cc1 + CO (methanol) ⇌ COc1ccc(C(CS)CC(O)OC)cc1", "heat_of_reaction_kcal_per_mol": -11.1, "delta_g_kcal_per_mol": 2.0}
{"reaction": "NCC(CS)c1cccs1 + O[N+](=O)[O-] (nitric acid) ⇌ NCC(CS)c1cc([N+](=O)[O-])cs1 + O (water)", "heat_of_reaction_kcal_per_mol": -28.6, "delta_g_kcal_per_mol": -27.1}
{"reaction": "NCC(CS)c1cccs1 + ClCl (chlorine) ⇌ NCC(CS)c1cc(Cl)cs1 + Cl (hydrogen chloride)", "heat_of_reaction_kcal_per_mol": -27.6, "delta_g_kcal_per_mol": -27.0}
{"reaction": "NCC(CS)c1cccs1 + O[N+](=O)[O-] (nitric acid) ⇌ NCC(CS)c1sccc1[N+](=O)[O-] + O (water)", "heat_of_reaction_kcal_per_mol": -27.0, "delta_g_kcal_per_mol": -25.2}
{"reaction": "NCC(CS)c1cccs1 + ClCl (chlorine) ⇌ NC(Cl)C(CS)c1cccs1 + Cl (hydrogen chloride)", "heat_of_reaction_kcal_per_mol": -35.6, "delta_g_kcal_per_mol": -34.3}